Bonds broken and formed, calculated (gas phase, 298.15 K, bond dissociation enthalpies in kJ/mol, ±2 kJ/mol)

CSc1nc2ccc(C=O)cc2[nH]1 + water (O) -> O=Cc1ccc2nc(O)[nH]c2c1 + methanethiol (CS); broken C-S in CSc1nc2ccc(C=O)cc2[nH]1 388.6, O-H in water (O) 496.4; formed C-O in O=Cc1ccc2nc(O)[nH]c2c1 508.7, S-H in methanethiol (CS) 360.3; ΔH 885.0 - 869.0 = 16.0 kJ/mol

CSc1nc2ccc(CO)cc2[nH]1 + bromine (BrBr) -> CSc1nc2ccc(Br)cc2[nH]1 + OCBr; broken C-C in CSc1nc2ccc(CO)cc2[nH]1 417.2, Br-Br in bromine (BrBr) 192.5; formed C-Br in CSc1nc2ccc(Br)cc2[nH]1 344.7, C-Br in OCBr 287.5; ΔH 609.7 - 632.2 = -22.5 kJ/mol